Bond dissociation enthalpies of COC1CCCC(C=O)N1, computed (gas phase, 298.15 K, some bonds left out, from a machine-learned potential, ±0.5 kcal/mol)

bond	radicals formed	bond dissociation enthalpy (kcal/mol)
C-C	COC1CCC[CH]N1 + formyl radical, [CH]=O	79.5
C-O	methyl radical, [CH3] + [O]C1CCCC(C=O)N1	84.7
C-O	methoxy radical, C[O] + O=CC1CCC[CH]N1	86.5
C-H	COC1CCCC([C]=O)N1 + hydrogen atom, [H]	89.6
C-H	CO[C]1CCCC(C=O)N1 + hydrogen atom, [H]	95.0
C-H	[CH2]OC1CCCC(C=O)N1 + hydrogen atom, [H]	95.8
N-H	COC1CCCC(C=O)[N]1 + hydrogen atom, [H]	97.1
C-H	COC1C[CH]CC(C=O)N1 + hydrogen atom, [H]	99.6
C-H	COC1CC[CH]C(C=O)N1 + hydrogen atom, [H]	100.9
C-H	COC1[CH]CCC(C=O)N1 + hydrogen atom, [H]	101.5